Enthalpies of isomers (calculated, gas phase, 298.15 K)

C5H6O4S (±0.8 kJ/mol)

| isomer | ΔH relative to the lowest isomer listed (kJ/mol) |
| --- | --- |
| C[S@@](=O)[C@H]1CC(=O)OC1=O | 1 |
| C[S@@](=O)[C@@H]1CC(=O)OC1=O | 0 |

C10H14FN3OS2 (±1.1 kJ/mol)

| isomer | ΔH relative to the lowest isomer listed (kJ/mol) |
| --- | --- |
| C[C@@](F)(c1ccncn1)[C@H]1CNS[C@]1(S)CO | 2 |
| C[C@@](F)(c1ccncn1)[C@@H]1CNS[C@]1(S)CO | 1 |
| C[C@@](F)(c1ccncn1)[C@@H]1CNS[C@@]1(S)CO | 0 |
| C[C@@](F)(c1ccncn1)[C@H]1CNS[C@@]1(S)CO | 1 |

C15H20N3OP (±4 kJ/mol)

| isomer | ΔH relative to the lowest isomer listed (kJ/mol) |
| --- | --- |
| CC(=O)c1nncn1[P@@](C)CC[C@H](C)c1ccccc1 | 32 |
| CP(C)NC(=O)c1ccccc1CCCn1cccn1 | 0 |
| CN(C)c1cccc(P(C)C)c1C(=O)Cc1ncc[nH]1 | 67 |

C10H11ClN2 (±2 kJ/mol)

| isomer | ΔH relative to the lowest isomer listed (kJ/mol) |
| --- | --- |
| N#CCC[C@@H](N)c1ccc(Cl)cc1 | 3 |
| N#CC[C@@H](N)Cc1ccc(Cl)cc1 | 0 |

C7H8 (±1.4 kJ/mol)

| isomer | ΔH relative to the lowest isomer listed (kJ/mol) |
| --- | --- |
| C=C=CCC#CC | 330 |
| Cc1ccccc1 (toluene) | 0 |
| C#CC[C@@H](C)C#C | 340 |
| C#CCCC#CC | 329 |
| C#C[C@@H]1C=C1CC | 406 |
| C#C[C@@H]1C[C@@H]1C=C | 318 |

C8H6N2O2 (±2 kJ/mol)

| isomer | ΔH relative to the lowest isomer listed (kJ/mol) |
| --- | --- |
| COC(=O)c1ccnc(C#N)c1 | 98 |
| COC(=O)c1ccncc1C#N | 105 |
| O=[N+]([O-])c1cccc2cc[nH]c12 | 292 |
| C#Cc1nccc(C(=O)OC)n1 | 258 |
| CC#Cc1ncccc1[N+](=O)[O-] | 508 |
| O=C(O)c1cccc2[nH]ncc12 | 34 |
| N#Cc1ccc(C(=O)O)cc1N | 0 |
| COC(=O)c1cc(C#N)ccn1 | 102 |

C2H3BN2O2S (±1.5 kJ/mol)

| isomer | ΔH relative to the lowest isomer listed (kJ/mol) |
| --- | --- |
| OB(O)c1ncns1 | 0 |
| OB(O)c1nncs1 | 64 |

C8H7ClN2O3 (±1 kJ/mol)

| isomer | ΔH relative to the lowest isomer listed (kJ/mol) |
| --- | --- |
| O=[N+]([O-])/C(Cc1ccc(Cl)cc1)=N\O | 6 |
| O=[N+]([O-])/C(Cc1ccc(Cl)cc1)=N/O | 0 |